**Enthalpies of homolysis (calculated, isolated molecules, 298.15 K, from a machine-learned potential, ±0.02 eV)**

OCc1cc(-c2cccs2)no1:

bond	radicals formed	enthalpy of homolysis (eV)
C-O	[OH] + [CH2]c1cc(-c2cccs2)no1	3.453
C-H	O[CH]c1cc(-c2cccs2)no1 + [H]	3.618
O-H	[O]Cc1cc(-c2cccs2)no1 + [H]	4.568
C-C	[CH2]O + [c]1cc(-c2cccs2)no1	4.602
C-H	OCc1cc(-c2[c]ccs2)no1 + [H]	5.015
C-H	OCc1cc(-c2c[c]cs2)no1 + [H]	5.020
C-H	OCc1cc(-c2cc[c]s2)no1 + [H]	5.101
C-H	OCc1[c]c(-c2cccs2)no1 + [H]	5.265
C-C	OCc1c[c]no1 + [c]1cccs1	5.539

C=CCCSSCC(=O)O:

bond	radicals formed	enthalpy of homolysis (eV)
C-S	C=CCCS[S] + [CH2]C(=O)O	2.286
C-S	[CH2]CC=C + O=C(O)CS[S]	2.655
S-S	C=CCC[S] + O=C(O)C[S]	2.888
C-C	[CH2]C=C + [CH2]SSCC(=O)O	3.032
C-H	C=C[CH]CSSCC(=O)O + [H]	3.636
C-C	[CH2]SSCCC=C + O=[C]O	3.667
C-H	C=CCCSS[CH]C(=O)O + [H]	3.761
C-H	C=CC[CH]SSCC(=O)O + [H]	4.117
C-C	[CH]=C + [CH2]CSSCC(=O)O	4.294
C-H	C=[C]CCSSCC(=O)O + [H]	4.654
C-O	C=CCCSSC[C]=O + [OH]	4.665
O-H	C=CCCSSCC([O])=O + [H]	4.697
C-H	[CH]=CCCSSCC(=O)O + [H]	4.794